# Calculated vibrations (gas phase, harmonic)

## FC(F)(F)O/C=C/C=C\C=C\CCl, C8H8ClF3O

Vibrational wavenumbers, cm⁻¹: 13, 29, 55, 59, 99, 119, 130, 178, 203, 254, 294, 350, 399, 437, 457, 481, 509, 620, 625, 673, 708, 720, 774, 833, 857, 905, 920, 929, 974, 1007, 1055, 1104, 1160, 1164, 1204, 1211, 1249, 1262, 1280, 1298, 1323, 1327, 1340, 1368, 1459, 1491, 1633, 1695, 1712, 3088, 3149, 3155, 3161, 3168, 3176, 3201, 3212
Zero-point energy: 4.045 eV
Entropy at 298.15 K (vibrations below 60 cm^-1 counted as 60): 497.2 J/(mol K)
Rotational constants (GHz): 1.965, 0.150, 0.145

## COCOC(=O)OCc1cccs1, C8H10O4S

Vibrational wavenumbers, cm⁻¹: 24, 28, 52, 74, 93, 116, 170, 191, 210, 279, 313, 357, 439, 477, 524, 570, 616, 657, 698, 710, 720, 764, 809, 859, 875, 911, 926, 964, 970, 1007, 1067, 1098, 1105, 1143, 1187, 1208, 1210, 1251, 1263, 1302, 1324, 1351, 1400, 1408, 1448, 1472, 1480, 1493, 1501, 1513, 1521, 1578, 1809, 3020, 3060, 3096, 3098, 3156, 3160, 3170, 3220, 3233, 3255
Zero-point energy: 4.836 eV
Entropy at 298.15 K (vibrations below 60 cm^-1 counted as 60): 481.1 J/(mol K)
Rotational constants (GHz): 1.241, 0.374, 0.344

## Clc1ccc(-c2ccco2)cc1, C10H7ClO

Vibrational wavenumbers, cm⁻¹: 31, 66, 125, 184, 281, 292, 340, 410, 453, 505, 522, 604, 640, 673, 724, 746, 747, 813, 836, 850, 880, 900, 920, 965, 983, 1029, 1034, 1064, 1108, 1122, 1129, 1192, 1199, 1254, 1305, 1314, 1330, 1410, 1444, 1515, 1548, 1610, 1630, 1656, 3194, 3206, 3215, 3220, 3260, 3270, 3294
Zero-point energy: 3.846 eV
Entropy at 298.15 K (vibrations below 60 cm^-1 counted as 60): 407.9 J/(mol K)
Rotational constants (GHz): 3.549, 0.361, 0.327

## O=C(CCO)O/N=C/CF, C5H8FNO3

Vibrational wavenumbers, cm⁻¹: 27, 46, 73, 100, 125, 163, 238, 264, 283, 366, 432, 518, 524, 548, 589, 704, 880, 889, 924, 945, 991, 1031, 1074, 1078, 1108, 1134, 1177, 1222, 1263, 1273, 1334, 1393, 1403, 1420, 1437, 1457, 1511, 1514, 1696, 1829, 3032, 3058, 3070, 3107, 3115, 3138, 3148, 3804
Zero-point energy: 3.748 eV
Entropy at 298.15 K (vibrations below 60 cm^-1 counted as 60): 434.3 J/(mol K)
Rotational constants (GHz): 5.731, 0.419, 0.404